Reaction enthalpies from bond strengths, calculated (gas phase, 298.15 K, bond dissociation enthalpies in kJ/mol, ±2 kJ/mol)

CC(C)C(F)CSc1nnns1 + methane, C → ethane, CC + CCC(F)CSc1nnns1: ΔH 17.5 kJ/mol
  broken: C-C in CC(C)C(F)CSc1nnns1 371.7, C-H in methane, C 438.0
  formed: C-C in ethane, CC 376.5, C-H in CCC(F)CSc1nnns1 415.7

CC(C)C(F)Nc1cn[nH]c1 + water, O → CC(C)C(O)F + Nc1cn[nH]c1: ΔH 24.1 kJ/mol
  broken: C-N in CC(C)C(F)Nc1cn[nH]c1 328.9, O-H in water, O 496.4
  formed: C-O in CC(C)C(O)F 436.5, N-H in Nc1cn[nH]c1 364.7